## Calculated enthalpies of isomers (isolated molecules, 298.15 K, from a machine-learned potential, ±0.011 eV)

### C14H13NO

{"isomer": "Nc1ccc(/C=C/Oc2ccccc2)cc1", "delta_h_relative_to_the_lowest_isomer_listed_ev": 0.029}
{"isomer": "Nc1ccc(/C=C\\Oc2ccccc2)cc1", "delta_h_relative_to_the_lowest_isomer_listed_ev": 0.000}

### C14H19NS

{"isomer": "C=C[C@H](S/C=C\\c1ccc(N)cc1)C(C)C", "delta_h_relative_to_the_lowest_isomer_listed_ev": 0.011}
{"isomer": "C=C[C@H](S/C=C/c1ccc(N)cc1)C(C)C", "delta_h_relative_to_the_lowest_isomer_listed_ev": 0.000}